Bonds broken and formed, computed (isolated molecules, 298.15 K, bond dissociation enthalpies in kJ/mol, machine-learned potential, ±3 kJ/mol)

CC(=O)c1cccc(C(=O)NCC(N)=O)c1 + S (hydrogen sulfide) -> CC(=O)S + NC(=O)CNC(=O)c1ccccc1
Broken: C-C in CC(=O)c1cccc(C(=O)NCC(N)=O)c1 410.7, S-H in S (hydrogen sulfide) 380.5
Formed: C-S in CC(=O)S 310.1, C-H in NC(=O)CNC(=O)c1ccccc1 472.6
ΔH = 791.2 - 782.7 = 8.5 kJ/mol